## Geometry, calculated (isolated molecules, Å, at the energy minimum)

25
C9H10N2O4
O -4.23 1.08 0.41
O -2.07 -1.83 -1.20
H 4.60 0.24 1.77
H -0.88 1.09 -1.67
O -0.68 -1.08 -2.79
C -3.29 0.96 -0.55
C 0.47 -0.95 0.71
H -0.92 -1.93 -3.18
C 2.47 0.96 0.50
C 0.28 0.15 -0.14
H 1.17 1.95 -0.88
O -3.52 1.09 -1.73
C 1.63 -1.08 1.45
H 1.76 -1.94 2.10
C -1.34 -0.98 -1.63
H 3.24 1.71 0.42
C 2.65 -0.13 1.35
N -2.07 0.71 -0.02
H -2.03 0.40 0.93
C 1.30 1.10 -0.23
C -1.00 0.32 -0.91
H 4.02 -1.18 2.42
N 3.80 -0.24 2.14
H -5.05 1.27 -0.05
H -0.30 -1.70 0.78

Structure: Nc1ccc([C@H](NC(=O)O)C(=O)O)cc1

25
C9H10F2N2O2
H -0.50 0.41 3.56
O -0.01 -2.86 -0.61
H 1.86 1.06 -1.19
C -0.65 0.50 2.49
F 3.60 -0.75 -1.91
C 0.22 -0.14 1.62
C 0.99 -0.73 -0.71
H 1.04 -0.73 2.01
H -1.14 0.83 -1.32
H -3.45 2.17 2.50
F 2.94 0.78 -3.30
N -2.54 1.96 2.88
C -1.88 1.37 0.62
N 1.52 0.23 -1.67
H -2.69 1.97 0.23
C 0.05 -0.03 0.24
H 2.11 -1.04 -3.20
C -1.01 0.73 -0.25
H -0.52 -3.50 -1.12
C 2.49 -0.25 -2.56
O -0.14 -1.80 -2.59
H -2.60 1.57 3.80
C 0.23 -1.82 -1.44
H 1.77 -1.23 -0.13
C -1.71 1.26 2.01

Structure: Nc1ccc([C@H](NC(F)F)C(=O)O)cc1